**Calculated tautomers (isolated molecules, 298.15 K, ±0.018 eV)**

{"tautomer_a": "CC(=O)ON=CC(C)(C)C", "tautomer_b": "C=C(O)ON=CC(C)(C)C", "delta_h_a_to_b_ev": 0.964, "delta_g_a_to_b_ev": 0.977}
{"tautomer_a": "CC(=O)ON=CC(F)(F)F", "tautomer_b": "C=C(O)ON=CC(F)(F)F", "delta_h_a_to_b_ev": 0.963, "delta_g_a_to_b_ev": 0.974}
{"tautomer_a": "CC(=O)ON=CC(N)=O", "tautomer_b": "CC(=O)ON=CC(=N)O", "delta_h_a_to_b_ev": 0.599, "delta_g_a_to_b_ev": 0.615}
{"tautomer_a": "CC(=O)ON=CC(N)=O", "tautomer_b": "C=C(O)ON=CC(=N)O", "delta_h_a_to_b_ev": 1.583, "delta_g_a_to_b_ev": 1.641}
{"tautomer_a": "CC(=O)ON=CC(N)=O", "tautomer_b": "C=C(O)ON=CC(N)=O", "delta_h_a_to_b_ev": 1.052, "delta_g_a_to_b_ev": 1.077}
{"tautomer_a": "CC(=O)ON=CC1CO1", "tautomer_b": "C=C(O)ON=CC1CO1", "delta_h_a_to_b_ev": 0.967, "delta_g_a_to_b_ev": 0.975}